Computed positions (Å) and forces (kcal/mol/Å, ±0.2), distorted molecules. Atoms in the order of the SMILES, hydrogens last

CC(C)CC(=S)c1ccc(F)cc1

Energy above the relaxed shape: 142.1 kcal/mol

atom x y z Fx Fy Fz
C1 -0.039 1.474 -2.061 -96.7 145.3 3.2
C2 0.865 0.852 -1.260 156.5 -229.9 -9.9
C3 2.263 0.709 -2.157 -227.8 152.1 -29.2
C4 1.338 1.179 0.102 -125.2 51.9 22.8
C5 0.072 1.221 1.110 -6.1 -37.7 -59.1
S6 -0.749 2.558 1.413 -2.4 33.7 12.6
C7 -0.626 -0.100 1.255 5.6 -40.6 40.4
C8 -1.984 -0.356 1.783 122.5 360.1 -87.9
C9 -2.574 -1.401 1.911 -114.2 -231.7 55.4
C10 -1.854 -2.600 1.814 53.3 50.8 -25.4
F11 -2.238 -3.735 2.205 -63.8 -76.2 30.1
C12 -0.582 -2.575 1.396 77.8 4.2 -7.2
C13 0.077 -1.275 1.151 -11.9 -69.0 -7.2
H14 -0.991 1.588 -1.564 -18.9 -10.6 3.2
H15 0.228 2.577 -1.992 0.4 -14.0 -12.6
H16 -0.259 1.324 -3.081 12.2 -25.2 -23.7
H17 0.711 -0.355 -1.125 -13.8 57.1 -18.2
H18 2.959 0.287 -1.811 213.1 -160.3 135.9
H19 2.111 0.314 -3.075 -24.1 -24.1 -66.6
H20 2.700 1.652 -2.255 2.8 50.3 -13.9
H21 1.620 2.160 -0.077 36.7 46.9 25.2
H22 1.941 0.463 0.473 62.1 -40.3 18.0
H23 -2.471 0.764 1.718 9.5 -68.2 22.6
H24 -3.521 -1.503 2.361 -30.5 5.2 0.9
H25 0.000 -3.599 1.451 -23.8 56.0 -8.9
H26 1.100 -1.424 0.851 6.6 14.2 -0.4

C(=C\Oc1ccccc1)/CC1CCC1

Energy above the relaxed shape: 13.0 kcal/mol

atom x y z Fx Fy Fz
C1 1.678 0.480 0.238 1.1 -20.4 9.9
C2 1.132 -0.039 -0.863 2.3 15.3 21.8
O3 0.919 0.730 -1.966 21.7 6.0 6.2
C4 -0.209 0.512 -2.646 -18.3 1.3 -49.5
C5 -1.360 -0.023 -2.140 0.3 -2.3 7.4
C6 -2.475 -0.222 -2.954 -25.2 -14.2 3.7
C7 -2.469 0.114 -4.273 66.7 32.2 -3.6
C8 -1.243 0.737 -4.808 -84.0 -40.0 8.9
C9 -0.169 0.875 -4.029 33.1 7.6 41.8
C10 1.937 -0.321 1.497 49.1 -38.0 -51.6
C11 1.181 0.145 2.646 -19.1 -10.1 44.1
C12 -0.351 -0.055 2.646 -17.1 44.6 -9.2
C13 -0.305 -0.354 4.145 5.6 -41.4 -13.1
C14 1.184 -0.739 3.954 3.4 36.7 10.4
H15 1.969 1.505 0.284 -0.5 15.0 -5.4
H16 0.809 -1.057 -0.934 -2.4 -11.4 -1.8
H17 -1.404 -0.287 -1.115 -1.8 -4.6 18.5
H18 -3.400 -0.683 -2.564 17.1 7.3 1.6
H19 -3.325 -0.044 -4.856 -19.3 -1.8 -20.5
H20 -1.275 0.998 -5.827 7.4 9.2 -23.2
H21 0.758 1.298 -4.377 2.9 1.9 -4.7
H22 1.755 -1.407 1.263 -5.5 19.2 7.7
H23 3.047 -0.328 1.704 -21.3 6.7 -1.1
H24 1.453 1.173 2.904 -4.0 -1.7 -0.1
H25 -0.634 -0.911 2.042 -0.6 -3.4 -0.2
H26 -0.961 0.839 2.341 10.6 -21.5 2.7
H27 -0.947 -1.152 4.505 -2.5 -1.7 -0.3
H28 -0.469 0.482 4.764 1.0 26.7 12.8
H29 1.884 -0.475 4.753 -1.5 1.6 -3.5
H30 1.298 -1.778 3.757 0.7 -18.9 -10.0

CN(C)CCS

Energy above the relaxed shape: 147.8 kcal/mol

atom x y z Fx Fy Fz
C1 1.209 -0.029 -1.665 73.8 -233.0 264.0
N2 0.007 -0.345 -0.432 129.4 -23.7 16.5
C3 0.970 -1.187 0.744 -157.5 111.2 28.5
C4 -0.308 0.919 0.180 -91.0 49.3 -47.8
C5 -1.746 0.770 1.013 194.3 -318.9 -58.6
S6 -3.019 -0.228 0.069 26.8 19.0 17.6
H7 1.554 -1.087 -1.771 -10.5 29.9 -25.5
H8 1.934 0.517 -1.179 41.9 25.6 26.5
H9 0.774 0.496 -2.214 -154.7 162.7 -219.2
H10 0.027 -1.270 1.544 73.6 -16.6 -42.0
H11 1.379 -1.953 0.271 24.6 -90.2 -37.8
H12 1.736 -0.539 1.091 9.7 18.7 10.1
H13 0.418 1.576 0.767 -13.7 -29.3 -15.0
H14 -0.678 1.485 -0.782 20.1 -3.0 40.5
H15 -1.109 -0.013 2.000 -65.2 57.9 -49.8
H16 -2.070 1.558 1.276 -98.8 236.6 90.4
H17 -2.072 -0.987 -0.524 -3.0 3.8 1.7